**Conformers (computed, gas phase, atoms numbered as in the SMILES, hydrogens last, machine-learned potential, ±0.4 kJ/mol)**

O=C(S)/C=C/[C@@H](O)C(=O)O

conformer: shape | relative energy (kJ/mol)
1: O1-C2-S3-H11 0°; O1-C2-C4-C5 0°; C4-C5-C6-O7 -3°; C5-C6-O7-H15 120°; C5-C6-C8-O9 -121°; hydrogen bond O7-H···O9 2.06 Å | 0.00
2: O1-C2-S3-H11 -1°; O1-C2-C4-C5 177°; C4-C5-C6-O7 -3°; C5-C6-O7-H15 119°; C5-C6-C8-O9 -121°; hydrogen bond O7-H···O9 2.06 Å | 2.63
3: O1-C2-S3-H11 0°; O1-C2-C4-C5 -2°; C4-C5-C6-O7 126°; C5-C6-O7-H15 116°; C5-C6-C8-O9 -115°; hydrogen bond O7-H···O9 2.05 Å | 7.60
4: O1-C2-S3-H11 0°; O1-C2-C4-C5 -1°; C4-C5-C6-O7 2°; C5-C6-O7-H15 157°; C5-C6-C8-O9 44° | 13.47
5: O1-C2-S3-H11 180°; O1-C2-C4-C5 -4°; C4-C5-C6-O7 126°; C5-C6-O7-H15 116°; C5-C6-C8-O9 -115°; hydrogen bond O7-H···O9 2.06 Å | 13.79

O=C(S)/C=C\[C@@H](O)C(=O)O

1: O1-C2-S3-H11 1°; O1-C2-C4-C5 23°; C4-C5-C6-O7 149°; C5-C6-O7-H15 114°; C5-C6-C8-O9 -109°; hydrogen bond O7-H···O9 1.99 Å; hydrogen bond O10-H···O1 1.74 Å | 0.00
2: O1-C2-S3-H11 -177°; O1-C2-C4-C5 27°; C4-C5-C6-O7 147°; C5-C6-O7-H15 114°; C5-C6-C8-O9 -110°; hydrogen bond O7-H···O9 1.99 Å; hydrogen bond O10-H···O1 1.74 Å | 4.74
3: O1-C2-S3-H11 -1°; O1-C2-C4-C5 -9°; C4-C5-C6-O7 60°; C5-C6-O7-H15 -72°; C5-C6-C8-O9 42°; hydrogen bond O7-H···O1 1.85 Å; hydrogen bond O10-H···O7 1.89 Å | 8.53
4: O1-C2-S3-H11 179°; O1-C2-C4-C5 -13°; C4-C5-C6-O7 62°; C5-C6-O7-H15 -72°; C5-C6-C8-O9 41°; hydrogen bond O7-H···O1 1.86 Å; hydrogen bond O10-H···O7 1.89 Å | 14.22